**Effects of one substituent, computed (isolated molecules, 298.15 K, ±0.5 kcal/mol)**

Bond dissociation enthalpy

substituent: molecule, product, bond dissociation enthalpy (kcal/mol)
ethynyl: C#CC(O)(C[N+](=O)[O-])OC, C#CC(O)(C[N+](=O)[O-])O[CH2] + [H], 99.0
ethyl: CCC(O)(C[N+](=O)[O-])OC, [CH2]OC(O)(CC)C[N+](=O)[O-] + [H], 97.0
trifluoromethoxy: COC(O)(C[N+](=O)[O-])OC(F)(F)F, [CH2]OC(O)(C[N+](=O)[O-])OC(F)(F)F + [H], 100.0
4-(trifluoromethyl)phenyl: COC(O)(C[N+](=O)[O-])c1ccc(C(F)(F)F)cc1, [CH2]OC(O)(C[N+](=O)[O-])c1ccc(C(F)(F)F)cc1 + [H], 98.2
H: COC(O)C[N+](=O)[O-], [CH2]OC(O)C[N+](=O)[O-] + [H], 97.9
mercapto: COC(O)(S)C[N+](=O)[O-], [CH2]OC(O)(S)C[N+](=O)[O-] + [H], 98.8
4-fluorophenyl: COC(O)(C[N+](=O)[O-])c1ccc(F)cc1, [CH2]OC(O)(C[N+](=O)[O-])c1ccc(F)cc1 + [H], 98.2
chloromethyl: COC(O)(CCl)C[N+](=O)[O-], [CH2]OC(O)(CCl)C[N+](=O)[O-] + [H], 97.9
dimethylamino: COC(O)(C[N+](=O)[O-])N(C)C, [CH2]OC(O)(C[N+](=O)[O-])N(C)C + [H], 98.1

Deprotonation enthalpy

substituent: molecule, product, deprotonation enthalpy (kcal/mol)
acetoxy: CC(=O)Oc1cc2cccc(C)c2[nH]1, CC(=O)Oc1cc2cccc(C)c2[n-]1, 338.3
phenyl: Cc1cccc2cc(-c3ccccc3)[nH]c12, Cc1cccc2cc(-c3ccccc3)[n-]c12, 342.9
methylthio: CSc1cc2cccc(C)c2[nH]1, CSc1cc2cccc(C)c2[n-]1, 343.7
amino: Cc1cccc2cc(N)[nH]c12, Cc1cccc2cc(N)[n-]c12, 346.9
ethynyl: C#Cc1cc2cccc(C)c2[nH]1, C#Cc1cc2cccc(C)c2[n-]1, 343.7
methoxycarbonyl: COC(=O)c1cc2cccc(C)c2[nH]1, COC(=O)c1cc2cccc(C)c2[n-]1, 344.4
nitro: Cc1cccc2cc([N+](=O)[O-])[nH]c12, Cc1cccc2cc([N+](=O)[O-])[n-]c12, 332.5
hydroxymethyl: Cc1cccc2cc(CO)[nH]c12, Cc1cccc2cc(CO)[n-]c12, 341.4
acetamido: CC(=O)Nc1cc2cccc(C)c2[nH]1, CC(=O)Nc1cc2cccc(C)c2[n-]1, 341.5
aminomethyl: Cc1cccc2cc(CN)[nH]c12, Cc1cccc2cc(CN)[n-]c12, 347.2
dimethylamino: Cc1cccc2cc(N(C)C)[nH]c12, Cc1cccc2cc(N(C)C)[n-]c12, 346.3
ethyl: CCc1cc2cccc(C)c2[nH]1, CCc1cc2cccc(C)c2[n-]1, 348.9

Proton affinity

substituent: molecule, product, proton affinity (kcal/mol)
methoxy: CONC(=O)NC(F)(F)F, CONC(=[OH+])NC(F)(F)F, 200.8
acetamido: CC(=O)NNC(=O)NC(F)(F)F, CC(=O)NNC(=[OH+])NC(F)(F)F, 207.4
H: NC(=O)NC(F)(F)F, NC(=[OH+])NC(F)(F)F, 197.4
oxiranyl: O=C(NC1CO1)NC(F)(F)F, [OH+]=C(NC1CO1)NC(F)(F)F, 205.1
chloro: O=C(NCl)NC(F)(F)F, [OH+]=C(NCl)NC(F)(F)F, 194.0
dihydroxyboryl: O=C(NB(O)O)NC(F)(F)F, OB(O)NC(=[OH+])NC(F)(F)F, 201.1